# Vibrations, computed (isolated molecules, harmonic)

## N#C[C@H]1C[C@H](C#Cc2c[nH]c(O/C=N\O)c2)C[C@@H]1NO, C13H14N4O3

Vibrational wavenumbers, cm⁻¹: 6, 11, 29, 34, 56, 62, 67, 104, 132, 147, 154, 174, 221, 250, 289, 317, 322, 343, 367, 400, 407, 438, 458, 479, 491, 512, 535, 557, 560, 566, 633, 638, 641, 669, 722, 750, 790, 793, 835, 863, 874, 889, 936, 949, 952, 974, 990, 1016, 1028, 1044, 1078, 1097, 1109, 1124, 1152, 1165, 1184, 1207, 1218, 1226, 1262, 1279, 1312, 1320, 1326, 1336, 1347, 1360, 1377, 1390, 1402, 1405, 1419, 1488, 1497, 1500, 1503, 1570, 1629, 1734, 2287, 2299, 3054, 3056, 3076, 3081, 3087, 3133, 3140, 3220, 3271, 3283, 3471, 3686, 3840, 3845
Zero-point energy: 166.3 kcal/mol
Entropy at 298.15 K (vibrations below 60 cm^-1 counted as 60): 606.5 J/(mol K)
Rotational constants (GHz): 0.926, 0.103, 0.102

## N[C@H](C(=O)O)C1CC1, C5H9NO2

Vibrational wavenumbers, cm⁻¹: 71, 79, 160, 273, 282, 325, 346, 417, 550, 666, 720, 779, 820, 832, 856, 875, 935, 964, 980, 1055, 1081, 1091, 1117, 1140, 1201, 1224, 1235, 1278, 1324, 1336, 1420, 1436, 1477, 1520, 1657, 1845, 3046, 3143, 3158, 3162, 3234, 3252, 3511, 3567, 3598
Zero-point energy: 90.1 kcal/mol
Entropy at 298.15 K (vibrations below 60 cm^-1 counted as 60): 370.5 J/(mol K)
Rotational constants (GHz): 3.289, 1.591, 1.213

## c1cc2cnnnc2cc1CC[C@]12CCCC[C@@H]1CCNCN2, C18H25N5

Vibrational wavenumbers, cm⁻¹: 19, 21, 39, 86, 96, 107, 126, 159, 169, 180, 219, 240, 276, 285, 310, 323, 346, 348, 366, 388, 411, 419, 462, 468, 475, 495, 512, 537, 545, 566, 575, 593, 655, 656, 685, 704, 728, 774, 778, 803, 806, 815, 822, 843, 872, 878, 881, 913, 918, 932, 947, 960, 965, 978, 991, 994, 998, 1012, 1028, 1054, 1060, 1078, 1106, 1112, 1126, 1141, 1157, 1159, 1165, 1175, 1175, 1196, 1205, 1222, 1237, 1261, 1268, 1280, 1291, 1295, 1301, 1307, 1312, 1317, 1333, 1347, 1368, 1373, 1375, 1377, 1384, 1390, 1392, 1396, 1401, 1413, 1433, 1437, 1480, 1486, 1491, 1495, 1501, 1502, 1506, 1509, 1514, 1516, 1518, 1527, 1583, 1625, 1670, 2973, 3002, 3018, 3020, 3024, 3030, 3036, 3044, 3049, 3054, 3064, 3068, 3077, 3081, 3084, 3086, 3090, 3097, 3108, 3162, 3169, 3190, 3192, 3519, 3554
Zero-point energy: 262.5 kcal/mol
Entropy at 298.15 K (vibrations below 60 cm^-1 counted as 60): 589.0 J/(mol K)
Rotational constants (GHz): 0.502, 0.123, 0.110

## CS[C@H]1O[C@H]1c1ccc(F)cc1, C9H9FOS

Vibrational wavenumbers, cm⁻¹: 35, 50, 64, 130, 156, 183, 196, 318, 347, 405, 415, 422, 477, 545, 575, 640, 702, 724, 740, 802, 827, 830, 854, 875, 931, 959, 979, 983, 996, 1034, 1073, 1111, 1143, 1175, 1220, 1264, 1279, 1320, 1322, 1340, 1361, 1422, 1462, 1478, 1492, 1556, 1645, 1662, 3050, 3119, 3129, 3141, 3153, 3180, 3210, 3218, 3223
Zero-point energy: 100.0 kcal/mol
Entropy at 298.15 K (vibrations below 60 cm^-1 counted as 60): 445.2 J/(mol K)
Rotational constants (GHz): 1.842, 0.423, 0.390

## CS[C@H]1O[C@@H]1c1ccc(F)cc1, C9H9FOS

Vibrational wavenumbers, cm⁻¹: 36, 53, 76, 95, 160, 185, 195, 272, 357, 381, 422, 429, 451, 532, 567, 641, 720, 735, 772, 804, 833, 841, 864, 872, 917, 961, 980, 982, 999, 1033, 1098, 1112, 1137, 1174, 1222, 1262, 1272, 1299, 1320, 1333, 1358, 1424, 1469, 1477, 1492, 1557, 1645, 1662, 3050, 3122, 3134, 3143, 3154, 3182, 3197, 3216, 3218
Zero-point energy: 99.9 kcal/mol
Entropy at 298.15 K (vibrations below 60 cm^-1 counted as 60): 447.7 J/(mol K)
Rotational constants (GHz): 2.846, 0.319, 0.304